Computed geometry (isolated molecules, Å, at the energy minimum):

23
C7H12O4
O 2.58 -2.33 -1.52
H -2.28 1.79 -1.46
C -0.46 1.26 -0.49
C -0.77 -0.04 -0.50
O 2.44 -4.14 -0.20
O -0.02 -1.08 -0.08
H -1.72 -0.39 -0.89
H 2.73 -4.55 -1.03
C -1.41 2.29 -1.01
H -2.19 1.81 1.49
C 1.26 -0.75 0.44
C 1.94 -2.06 0.79
H -3.01 3.39 1.62
H -3.58 2.18 0.45
O -1.84 3.20 -0.02
H 2.85 -1.87 1.36
H 0.49 1.62 -0.10
H 1.14 -0.13 1.34
H 1.29 -2.68 1.41
H 1.84 -0.21 -0.30
H -0.93 2.90 -1.77
C -2.70 2.60 0.93
C 2.34 -2.82 -0.45

Structure: COC/C=C/OCCC(=O)O

23
C7H12O4
H -1.79 -2.06 1.63
H -2.45 0.68 -1.79
O 1.65 0.32 1.10
C -1.73 -0.77 -0.48
H 0.95 0.61 0.48
H 2.08 2.53 -0.83
O 0.40 1.41 -1.06
H 2.33 1.02 -1.74
O -0.69 -1.50 -0.02
H 1.50 2.41 -2.51
H -0.85 0.30 1.87
C 1.65 1.87 -1.57
H -0.32 1.01 -2.95
O 1.94 -0.91 2.91
C 1.19 -0.41 2.12
H -0.12 -2.65 1.55
C -0.77 -1.79 1.37
C -0.23 0.52 -1.97
H 0.40 -0.37 -2.09
H -0.55 -0.78 3.25
H -2.70 -1.00 -0.05
C -0.32 -0.59 2.21
C -1.57 0.16 -1.43

Structure: COC/C=C\OCCC(=O)O

39
C14H19F2N3O
H 0.19 -4.02 -1.95
C -0.71 -3.66 -1.46
C -0.04 -1.19 -1.90
H -2.53 -2.94 0.31
H -1.29 -2.42 -3.10
C 0.28 -0.72 -0.48
H -1.51 -4.35 -1.73
H 1.97 0.15 1.22
F 3.03 2.02 1.96
C -0.59 4.92 1.10
C -1.21 -1.64 1.42
H 2.39 4.61 -0.44
C -0.52 -3.74 0.06
C -1.60 -3.02 0.89
H -0.52 -4.80 0.33
H 0.51 6.28 -0.16
C 0.49 5.31 0.31
C -0.96 -0.51 0.42
C 1.52 4.41 0.16
F 3.38 2.46 -0.14
O 0.80 1.48 -1.37
N -0.68 3.73 1.70
C 1.36 3.19 0.80
C 1.01 0.61 -0.55
H -2.01 -1.30 2.10
H 0.95 -1.43 0.01
C 2.42 2.10 0.75
H -2.02 -1.96 -1.59
N 1.93 0.80 0.46
C -1.08 -2.29 -2.03
H -1.43 5.58 1.26
N 0.31 2.86 1.54
H -1.85 -3.63 1.76
H -0.82 0.41 1.00
H -0.32 -1.75 2.05
H -0.39 -0.31 -2.45
H -1.83 -0.35 -0.20
H 0.89 -1.50 -2.39
H 0.46 -3.36 0.35

Structure: O=C(NC(F)(F)c1cccnn1)C1CCCCCCC1

25
C6H16O2Si
H -0.19 2.42 -2.19
H 0.67 3.56 -1.16
O 0.39 -1.31 0.37
C 0.24 -2.64 -0.02
O -0.97 -2.89 -0.66
H -1.94 1.55 0.22
H -0.37 -0.55 -1.41
H -1.18 0.91 1.68
C 0.65 2.53 -1.50
C 1.98 1.54 1.08
H 1.02 -2.92 -0.73
H -2.00 -3.32 1.09
H 1.57 2.35 -2.07
H 1.92 0.80 1.89
H 2.92 1.38 0.55
C -1.08 1.64 0.88
H 1.39 -0.63 -1.32
C -2.08 -2.69 0.19
H -2.17 -1.65 0.50
C 0.48 -0.41 -0.73
H -1.10 2.64 1.32
Si 0.51 1.35 -0.06
H 2.01 2.53 1.53
H -2.97 -2.98 -0.37
H 0.32 -3.22 0.90

Structure: COCOC[Si](C)(C)C

29
C11H16ClP
H -0.02 -1.29 4.05
C 1.82 0.53 -0.70
C 0.71 0.80 -1.50
H -0.29 -1.12 0.10
P -0.57 0.12 2.17
C -0.19 -1.47 2.99
C -0.50 1.46 -0.90
H -1.01 -2.19 2.89
H -0.95 2.15 -1.62
H -2.88 -0.39 2.83
H -0.21 2.05 -0.03
C 2.96 -0.47 -2.57
C -1.12 -0.57 0.54
H -2.08 0.70 3.97
C 2.94 -0.11 -1.23
Cl -2.36 -0.32 -1.85
H -2.41 1.07 0.00
H 1.81 0.82 0.35
C 0.75 0.44 -2.84
H 0.71 -1.90 2.57
C -1.59 0.49 -0.43
H 3.80 -0.31 -0.60
C -2.21 0.46 2.92
H -0.10 0.65 -3.47
H -1.93 -1.29 0.71
H -2.67 1.32 2.44
H 3.83 -0.97 -2.98
H 1.88 -0.47 -4.42
C 1.87 -0.19 -3.38

Structure: CP(C)C[C@H](Cl)Cc1ccccc1